Bond strengths (calculated, isolated molecules, 298.15 K, machine-learned potential, ±0.6 kcal/mol):

**NCc1cnc(C(=O)O)nc1**

bond: radicals formed; bond dissociation enthalpy (kcal/mol)
C-N: amino radical ([NH2]) + [CH2]c1cnc(C(=O)O)nc1; 73.7
C-C: [CH2]N + O=C(O)c1nc[c]cn1; 98.7
C-C: NCc1cn[c]nc1 + O=[C]O; 99.5
C-O: NCc1cnc([C]=O)nc1 + hydroxyl radical ([OH]); 110.1
N-H: [NH]Cc1cnc(C(=O)O)nc1 + hydrogen atom ([H]); 100.5
C-H: N[CH]c1cnc(C(=O)O)nc1 + hydrogen atom ([H]); 78.4
C-H: NCc1[c]nc(C(=O)O)nc1 + hydrogen atom ([H]); 106.7
O-H: NCc1cnc(C([O])=O)nc1 + hydrogen atom ([H]); 110.3

**N#Cc1noc(N(COC2CCCCCCC2)OC(F)F)n1**

C-C: [C]#N + FC(F)ON(COC1CCCCCCC1)c1n[c]no1; 130.5
C-N: N#Cc1n[c]on1 + FC(F)O[N]COC1CCCCCCC1; 94.6
C-N: N#Cc1noc([N]OC(F)F)n1 + [CH2]OC1CCCCCCC1; 71.1
C-O: [CH2]N(OC(F)F)c1nc(C#N)no1 + [O]C1CCCCCCC1; 85.0
C-O: N#Cc1noc(N(C[O])OC(F)F)n1 + [CH]1CCCCCCC1; 83.9
N-O: N#Cc1noc([N]COC2CCCCCCC2)n1 + [O]C(F)F; 50.7
C-O: N#Cc1noc(N([O])COC2CCCCCCC2)n1 + F[CH]F; 69.9
C-F: N#Cc1noc(N(COC2CCCCCCC2)O[CH]F)n1 + fluorine atom ([F]); 123.1
C-H: N#Cc1noc(N([CH]OC2CCCCCCC2)OC(F)F)n1 + hydrogen atom ([H]); 95.7
C-H: N#Cc1noc(N(CO[C]2CCCCCCC2)OC(F)F)n1 + hydrogen atom ([H]); 92.2
C-H: N#Cc1noc(N(COC2[CH]CCCCCC2)OC(F)F)n1 + hydrogen atom ([H]); 96.3
C-H: N#Cc1noc(N(COC2C[CH]CCCCC2)OC(F)F)n1 + hydrogen atom ([H]); 96.1
C-H: N#Cc1noc(N(COC2CC[CH]CCCC2)OC(F)F)n1 + hydrogen atom ([H]); 95.5
C-H: N#Cc1noc(N(COC2CCC[CH]CCC2)OC(F)F)n1 + hydrogen atom ([H]); 94.8
C-H: N#Cc1noc(N(COC2CCCCCCC2)O[C](F)F)n1 + hydrogen atom ([H]); 105.9

**O=C(Nc1ccccn1)c1cccc(O)c1**

C-N: O=[C]c1cccc(O)c1 + [NH]c1ccccn1; 87.1
C-N: [NH]C(=O)c1cccc(O)c1 + [c]1ccccn1; 109.3
C-C: O=[C]Nc1ccccn1 + Oc1c[c]ccc1; 101.2
C-O: O=C(Nc1ccccn1)c1c[c]ccc1 + hydroxyl radical ([OH]); 111.4
N-H: O=C([N]c1ccccn1)c1cccc(O)c1 + hydrogen atom ([H]); 103.4
C-H: O=C(Nc1[c]cccn1)c1cccc(O)c1 + hydrogen atom ([H]); 114.2
C-H: O=C(Nc1c[c]ccn1)c1cccc(O)c1 + hydrogen atom ([H]); 112.3
C-H: O=C(Nc1cc[c]cn1)c1cccc(O)c1 + hydrogen atom ([H]); 114.3
C-H: O=C(Nc1ccc[c]n1)c1cccc(O)c1 + hydrogen atom ([H]); 108.0
C-H: O=C(Nc1ccccn1)c1[c]ccc(O)c1 + hydrogen atom ([H]); 111.1
C-H: O=C(Nc1ccccn1)c1c[c]cc(O)c1 + hydrogen atom ([H]); 112.3
C-H: O=C(Nc1ccccn1)c1cc[c]c(O)c1 + hydrogen atom ([H]); 113.5
O-H: [O]c1cccc(C(=O)Nc2ccccn2)c1 + hydrogen atom ([H]); 88.2
C-H: O=C(Nc1ccccn1)c1[c]c(O)ccc1 + hydrogen atom ([H]); 111.7